## Computed reaction enthalpies from bond strengths (isolated molecules, 298.15 K, bond dissociation enthalpies in kcal/mol, ±0.5 kcal/mol)

Cn1ncnn1 + hydrogen chloride, Cl -> ClCn1ncnn1 + hydrogen, [H][H]
Broken: C-H in Cn1ncnn1 96.2, Cl-H in hydrogen chloride, Cl 103.0
Formed: C-Cl in ClCn1ncnn1 75.2, H-H in hydrogen, [H][H] 104.1
ΔH = 199.2 - 179.3 = 19.9 kcal/mol

Cn1nnc(C(=O)F)n1 + water, O -> O=C(O)F + Cn1ncnn1
Broken: C-C in Cn1nnc(C(=O)F)n1 111.7, O-H in water, O 118.6
Formed: C-O in O=C(O)F 113.2, C-H in Cn1ncnn1 121.3
ΔH = 230.3 - 234.5 = -4.2 kcal/mol

Cn1nnc(C(=O)O[Si](C)(C)C)n1 + chloromethane, CCl -> CC(=O)O[Si](C)(C)C + Cn1nnc(Cl)n1
Broken: C-C in Cn1nnc(C(=O)O[Si](C)(C)C)n1 109.2, C-Cl in chloromethane, CCl 83.6
Formed: C-C in CC(=O)O[Si](C)(C)C 92.6, C-Cl in Cn1nnc(Cl)n1 101.2
ΔH = 192.8 - 193.8 = -1.0 kcal/mol